## Geometry, computed (gas phase, Å, at the energy minimum)

30
C10H12N6O2
C -0.2547 3.5834 2.1260
H 0.1739 -0.9017 1.7430
H -0.2138 -2.4224 -2.2547
N 0.4546 4.6460 2.3684
H 1.0430 0.7118 0.1530
C -0.0399 0.6133 0.2326
H -1.7752 0.7969 -1.0234
C -0.3648 -0.7753 0.8038
H 1.5465 -3.8958 -1.2757
H -0.7027 -0.1186 -3.0692
C 0.0623 -1.8805 -0.1777
C -0.2259 -0.2621 -2.1002
C -0.5528 -1.6517 -1.5636
H 0.8525 -0.1662 -2.2594
O 2.2902 -1.3897 0.5424
C 1.5794 -2.0187 -0.2104
H -0.3042 -2.8393 0.2039
O -0.2996 5.3721 3.2059
H -0.4147 1.8121 -1.4992
H 2.1759 -2.5332 -2.1908
N -0.5563 1.6250 1.1538
N 0.2342 2.5808 1.2714
C -0.6883 0.8230 -1.1321
N -2.9351 -1.0702 1.2317
C -1.8006 -0.9124 1.0725
H -1.6356 -1.7609 -1.4767
H 3.1701 -3.2443 -0.9106
N -1.4652 3.6057 2.7938
N -1.5081 4.6686 3.4444
C 2.1550 -2.9956 -1.2028

Structure: CC(=O)[C@@H]1CCC[C@@H](/N=N/c2nnon2)[C@H]1C#N

47
C20H23NO2S
H -2.5899 3.8071 1.6891
H -2.5166 2.1770 1.1205
H 6.4816 -5.8585 0.7610
O -4.8937 3.0432 0.4633
C 4.8214 -3.2179 -0.5559
C 1.4051 -2.4655 0.7346
N 0.5565 -0.3053 0.0271
C 5.8288 -4.1250 -0.3527
C -2.6607 1.2228 -1.4066
H -4.5131 4.8404 -2.1447
H -3.1909 3.0360 -2.4419
H 1.5046 0.0232 0.0949
H 2.6820 -1.6031 -0.7525
H -4.8137 5.7658 -0.6834
C 0.2574 -1.5258 0.5557
H 6.7425 -4.0576 -0.9258
C -2.1662 3.1833 0.8977
C -4.9541 4.7893 -1.1506
H -1.4979 2.9338 -2.0411
C 2.2552 -4.4124 1.8825
H -0.7548 0.5828 -2.1983
H -3.2222 0.7954 -2.2378
C -4.2683 3.7560 -0.2920
C -2.7581 3.6428 -0.4310
C 3.4668 -4.3293 1.1498
C 5.6791 -5.1514 0.6067
H 4.4066 -6.0360 2.0754
H -0.3093 4.2909 0.9103
S 0.3292 2.3210 -0.1509
C -0.6540 3.2643 1.0447
C -0.4922 0.6994 -0.0836
H 0.3140 -3.5732 2.2171
C 2.5652 -2.3693 0.0040
H -0.3730 2.9522 2.0501
H 4.9316 -2.4286 -1.2880
C 4.5248 -5.2509 1.3403
C -2.4947 2.7314 -1.6570
C 1.2472 -3.5110 1.6766
O -0.8844 -1.8383 0.8559
H -1.6173 -0.6394 -1.2665
C -1.3632 0.4209 -1.3044
H -3.2769 1.0473 -0.5218
H -1.1012 0.6600 0.8215
H -2.3743 4.6385 -0.6764
H 2.1383 -5.2071 2.6076
H -6.0168 4.5769 -1.2146
C 3.6199 -3.2957 0.1909

Structure: CC(=O)[C@@H]1CCC[C@@H](NC(=O)c2ccc3ccccc3c2)SCC1